Calculated conformers (isolated molecules, atoms numbered as in the SMILES, hydrogens last, ±0.1 kcal/mol):

**O=[N+]([O-])[C@@H](c1ccccc1)C1CCC1**

conformer: shape, energy above the lowest (kcal/mol)
1: O1-N2-C4-C5 101°; N2-C4-C5-C6 66°; N2-C4-C11-C12 65°, 0.00
2: O1-N2-C4-C5 -53°; N2-C4-C5-C6 -117°; N2-C4-C11-C12 -61°, 1.43
3: O1-N2-C4-C5 96°; N2-C4-C5-C6 47°; N2-C4-C11-C12 -78°, 1.51
4: O1-N2-C4-C5 93°; N2-C4-C5-C6 44°; N2-C4-C11-C12 177°, 2.51
5: O1-N2-C4-C5 133°; N2-C4-C5-C6 70°; N2-C4-C11-C12 -47°, 3.56

**C=C(C)c1ncccc1C1CCC1**

1: C1-C2-C4-N5 129°; C8-C9-C10-C11 -70°, 0.00
2: C1-C2-C4-N5 121°; C8-C9-C10-C11 18°, 0.05
3: C1-C2-C4-N5 132°; C8-C9-C10-C11 22°, 1.03
4: C1-C2-C4-N5 -55°; C8-C9-C10-C11 21°, 1.61
5: C1-C2-C4-N5 -123°; C8-C9-C10-C11 -13°, 2.06

**N#Cc1ccc(O)cn1**

1: C5-C6-O7-H12 -179°, 0.00
2: C5-C6-O7-H12 0°, 0.46

**OCc1ccnc(C(F)(F)F)c1**

1: H13-O1-C2-C3 180°; O1-C2-C3-C4 2°; N6-C7-C8-F9 179°, 0.00
2: H13-O1-C2-C3 -68°; O1-C2-C3-C4 158°; N6-C7-C8-F9 60°, 0.11
3: H13-O1-C2-C3 180°; O1-C2-C3-C4 178°; N6-C7-C8-F9 -62°, 0.29

**C=C[C@@H]1CCC[C@@H](C=C)C1OC(=O)[C@]1(O)CCNS1**

1: C1-C2-C3-C4 -116°; C6-C7-C8-C9 136°; C7-C10-O11-C12 88°; C10-O11-C12-O13 -4°; O11-C12-C14-O15 158°; C2 on C3 equatorial; C8 on C7 axial; O11 on C10 axial; hydrogen bond O15-H···O13 2.12 Å, 0.00
2: C1-C2-C3-C4 6°; C6-C7-C8-C9 -124°; C7-C10-O11-C12 140°; C10-O11-C12-O13 -6°; O11-C12-C14-O15 168°; C2 on C3 equatorial; C8 on C7 axial; O11 on C10 axial; hydrogen bond O15-H···O13 2.11 Å, 0.11
3: C1-C2-C3-C4 -116°; C6-C7-C8-C9 137°; C7-C10-O11-C12 82°; C10-O11-C12-O13 5°; O11-C12-C14-O15 -39°; C2 on C3 equatorial; C8 on C7 axial; O11 on C10 axial, 0.87
4: C1-C2-C3-C4 5°; C6-C7-C8-C9 -9°; C7-C10-O11-C12 93°; C10-O11-C12-O13 -1°; O11-C12-C14-O15 168°; C2 on C3 equatorial; C8 on C7 axial; O11 on C10 axial; hydrogen bond O15-H···O13 2.12 Å, 1.24
5: C1-C2-C3-C4 5°; C6-C7-C8-C9 136°; C7-C10-O11-C12 135°; C10-O11-C12-O13 -3°; O11-C12-C14-O15 -39°; C2 on C3 equatorial; C8 on C7 axial; O11 on C10 axial, 1.45

**C=C[C@@H]1CCC[C@H](C=C)[C@H]1OC(=O)[C@@]1(O)CCNS1**

1: C1-C2-C3-C4 -122°; C6-C7-C8-C9 0°; C7-C10-O11-C12 -134°; C10-O11-C12-O13 2°; O11-C12-C14-O15 41°; C2 on C3 equatorial; C8 on C7 equatorial; O11 on C10 equatorial, 0.00
2: C1-C2-C3-C4 106°; C6-C7-C8-C9 122°; C7-C10-O11-C12 -106°; C10-O11-C12-O13 0°; O11-C12-C14-O15 34°; C2 on C3 equatorial; C8 on C7 equatorial; O11 on C10 equatorial, 0.33
3: C1-C2-C3-C4 2°; C6-C7-C8-C9 0°; C7-C10-O11-C12 -119°; C10-O11-C12-O13 2°; O11-C12-C14-O15 48°; C2 on C3 equatorial; C8 on C7 equatorial; O11 on C10 equatorial, 1.49
4: C1-C2-C3-C4 -126°; C6-C7-C8-C9 12°; C7-C10-O11-C12 -84°; C10-O11-C12-O13 4°; O11-C12-C14-O15 -165°; C2 on C3 axial; C8 on C7 axial; O11 on C10 axial; hydrogen bond O15-H···O13 2.05 Å, 2.60
5: C1-C2-C3-C4 -148°; C6-C7-C8-C9 126°; C7-C10-O11-C12 -158°; C10-O11-C12-O13 6°; O11-C12-C14-O15 -166°; C2 on C3 axial; C8 on C7 axial; O11 on C10 axial; hydrogen bond O15-H···O13 2.05 Å, 2.69